# Geometry, computed (gas phase, Å, at the energy minimum)

## O/N=C/CC1CCC1, C6H11NO

Rotational constants (GHz): 5.744, 0.913, 0.835

19
C6H11NO
H 0.732 1.689 -0.918
C -0.788 0.621 -2.229
O 1.837 0.779 3.372
H 1.037 -0.781 -0.957
H -2.010 -0.826 -1.133
C 0.957 -0.414 1.744
C -0.124 -0.927 0.854
H -1.085 -0.581 1.235
H -0.880 1.472 -0.212
H -0.900 -1.649 -2.248
C -1.033 -0.775 -1.615
H -1.652 1.183 -2.577
H -0.125 -2.021 0.882
H -0.048 0.576 -3.026
H 1.495 1.377 4.039
C -0.142 1.043 -0.891
N 0.674 0.400 2.680
H 1.991 -0.711 1.575
C 0.065 -0.456 -0.577

## O/N=C\C[C@@H]1CO1, C4H7NO2

Rotational constants (GHz): 5.208, 1.855, 1.719

14
C4H7NO2
H 2.603 -0.648 -0.484
C 1.650 -0.137 -0.456
H -0.430 0.760 2.961
H -1.181 -1.174 0.420
H 0.566 -1.860 -1.246
N -0.861 1.347 1.251
O 1.075 0.128 -1.744
C -1.052 0.918 0.064
O -0.492 0.304 2.119
C -0.931 -0.499 -0.397
C 0.451 -0.839 -0.898
H 1.556 0.670 0.259
H -1.640 -0.667 -1.208
H -1.315 1.696 -0.639

## O/N=C/COc1ccccc1, C8H9NO2

Rotational constants (GHz): 2.257, 0.621, 0.525

20
C8H9NO2
N 1.020 2.153 -1.780
H 0.562 -0.248 -2.215
C -1.000 -1.795 2.195
H -2.507 -1.553 0.674
C 1.161 -0.907 1.655
H 1.356 0.049 -0.252
H 1.978 3.729 -1.535
C -0.395 0.261 -2.089
O -1.208 -0.380 -1.122
C 0.329 -1.565 2.547
O 1.041 3.522 -1.506
H 0.705 -1.893 3.505
H -1.663 -2.302 2.882
C -1.482 -1.380 0.965
C -0.170 1.704 -1.766
H -0.957 0.180 -3.017
C 0.691 -0.478 0.413
H -1.018 2.345 -1.541
C -0.635 -0.725 0.070
H 2.192 -0.714 1.918

## O/N=C/CS, C2H5NOS

Rotational constants (GHz): 15.406, 1.603, 1.537

10
C2H5NOS
C -0.104 0.007 -0.528
H -1.241 -1.671 0.126
H 0.221 -1.354 1.070
O 1.438 1.114 -1.640
H -0.760 0.878 2.109
C -0.608 -0.890 0.544
N 1.148 0.231 -0.593
H -0.799 0.485 -1.212
H 2.392 1.199 -1.583
S -1.686 0.001 1.706

## O/N=C/C[SiH3], C2H7NOSi

Rotational constants (GHz): 9.760, 1.979, 1.694

12
C2H7NOSi
Si 1.284 0.298 -1.099
H 1.859 1.352 -1.961
H -0.924 1.392 -1.019
H 2.301 -0.110 -0.116
H 0.077 1.933 0.299
H -0.809 -2.670 1.713
H 0.909 -0.846 -1.948
H -1.817 0.409 1.213
C -0.929 0.101 0.666
O -1.254 -1.820 1.702
C -0.225 1.040 -0.255
N -0.473 -1.080 0.805

## O/N=C\Cc1ccc(C(F)(F)F)cc1, C9H8F3NO

Rotational constants (GHz): 1.808, 0.295, 0.274

22
C9H8F3NO
F -0.272 -2.285 -3.491
O 2.356 1.535 2.556
H 1.247 -2.237 -0.622
H -2.549 -0.628 -1.766
H 0.055 1.239 2.525
H -2.260 1.206 -0.137
H 3.270 1.673 2.814
C -1.487 0.457 -0.245
C -0.668 -1.541 -1.295
F -0.219 -3.762 -1.929
H -1.060 2.244 1.595
H 0.821 3.286 0.359
C -0.341 0.530 0.542
C -1.655 -0.574 -1.163
F -2.102 -2.919 -2.555
C 0.983 2.545 1.131
C -0.149 1.649 1.538
C -0.818 -2.630 -2.314
C 0.646 -0.447 0.394
C 0.485 -1.479 -0.517
N 2.178 2.530 1.578
H 1.539 -0.392 1.002